Calculated reaction thermochemistry (isolated molecules, 298.15 K, from a machine-learned potential, ±0.02 eV)

reaction,ΔH (eV),ΔG (eV)
CCN=CCS + [H][H] → CCNCCS,-0.873,-0.489
CCN=CCS + C → C=NCC + CCS,0.355,0.278
CCC1CCN(O)C1 + ClCl → CCC1CC(Cl)N(O)C1 + Cl,-1.389,-1.359
CCC1CCN(O)C1 + C → CC + CC1CCN(O)C1,0.124,0.081